Conformers, calculated (isolated molecules, atoms numbered as in the SMILES, hydrogens last, machine-learned potential, ±0.1 kcal/mol):

C=C[C@@H](S/C=C/C(F)(F)F)P(C)C

conformer: shape | relative energy (kcal/mol)
1: C1-C2-C3-S4 120°; C2-C3-S4-C5 -63°; C3-S4-C5-C6 -163°; C5-C6-C7-F8 119°; C2-C3-P11-C12 168° | 0.00
2: C1-C2-C3-S4 122°; C2-C3-S4-C5 -65°; C3-S4-C5-C6 -179°; C5-C6-C7-F8 -2°; C2-C3-P11-C12 167° | 0.11
3: C1-C2-C3-S4 129°; C2-C3-S4-C5 -55°; C3-S4-C5-C6 -179°; C5-C6-C7-F8 -123°; C2-C3-P11-C12 59° | 0.50
4: C1-C2-C3-S4 -11°; C2-C3-S4-C5 -68°; C3-S4-C5-C6 -178°; C5-C6-C7-F8 120°; C2-C3-P11-C12 -80° | 0.89

C=C[C@@H](S/C=C\C(F)(F)F)P(C)C

1: C1-C2-C3-S4 130°; C2-C3-S4-C5 -55°; C3-S4-C5-C6 -180°; C5-C6-C7-F8 123°; C2-C3-P11-C12 60° | 0.00
2: C1-C2-C3-S4 122°; C2-C3-S4-C5 -64°; C3-S4-C5-C6 -177°; C5-C6-C7-F8 173°; C2-C3-P11-C12 68° | 0.17
3: C1-C2-C3-S4 120°; C2-C3-S4-C5 68°; C3-S4-C5-C6 -175°; C5-C6-C7-F8 -3°; C2-C3-P11-C12 67° | 0.24
4: C1-C2-C3-S4 -12°; C2-C3-S4-C5 -67°; C3-S4-C5-C6 176°; C5-C6-C7-F8 130°; C2-C3-P11-C12 178° | 0.25
5: C1-C2-C3-S4 -11°; C2-C3-S4-C5 -67°; C3-S4-C5-C6 -180°; C5-C6-C7-F8 177°; C2-C3-P11-C12 178° | 0.69

C=C[C@@H](S/C=C/C(F)(F)F)S(C)(=O)=O

1: C1-C2-C3-S4 124°; C2-C3-S4-C5 54°; C3-S4-C5-C6 -154°; C5-C6-C7-F8 -4°; C2-C3-S11-C12 -178° | 0.00
2: C1-C2-C3-S4 143°; C2-C3-S4-C5 -162°; C3-S4-C5-C6 154°; C5-C6-C7-F8 124°; C2-C3-S11-C12 -59° | 0.34
3: C1-C2-C3-S4 123°; C2-C3-S4-C5 -160°; C3-S4-C5-C6 159°; C5-C6-C7-F8 125°; C2-C3-S11-C12 65° | 0.43
4: C1-C2-C3-S4 117°; C2-C3-S4-C5 49°; C3-S4-C5-C6 -147°; C5-C6-C7-F8 119°; C2-C3-S11-C12 58° | 0.47
5: C1-C2-C3-S4 123°; C2-C3-S4-C5 -164°; C3-S4-C5-C6 -167°; C5-C6-C7-F8 0°; C2-C3-S11-C12 65° | 0.67

C=C[C@@H](S/C=C\C(F)(F)F)S(C)(=O)=O

1: C1-C2-C3-S4 1°; C2-C3-S4-C5 -162°; C3-S4-C5-C6 177°; C5-C6-C7-F8 122°; C2-C3-S11-C12 -67° | 0.00
2: C1-C2-C3-S4 143°; C2-C3-S4-C5 -165°; C3-S4-C5-C6 177°; C5-C6-C7-F8 121°; C2-C3-S11-C12 -59° | 0.97
3: C1-C2-C3-S4 144°; C2-C3-S4-C5 -166°; C3-S4-C5-C6 -178°; C5-C6-C7-F8 115°; C2-C3-S11-C12 -58° | 0.99
4: C1-C2-C3-S4 -115°; C2-C3-S4-C5 58°; C3-S4-C5-C6 -180°; C5-C6-C7-F8 1°; C2-C3-S11-C12 177° | 1.27
5: C1-C2-C3-S4 118°; C2-C3-S4-C5 58°; C3-S4-C5-C6 -171°; C5-C6-C7-F8 117°; C2-C3-S11-C12 62° | 1.81

C=C[C@@H](S/C=C/C(F)(F)F)c1ccc(Cl)cc1

1: C1-C2-C3-S4 -2°; C2-C3-S4-C5 -75°; C3-S4-C5-C6 7°; C5-C6-C7-F8 0°; C2-C3-C11-C12 138° | 0.00
2: C1-C2-C3-S4 114°; C2-C3-S4-C5 -60°; C3-S4-C5-C6 -165°; C5-C6-C7-F8 -126°; C2-C3-C11-C12 120° | 0.41
3: C1-C2-C3-S4 -126°; C2-C3-S4-C5 -169°; C3-S4-C5-C6 -178°; C5-C6-C7-F8 121°; C2-C3-C11-C12 105° | 0.96
4: C1-C2-C3-S4 110°; C2-C3-S4-C5 174°; C3-S4-C5-C6 169°; C5-C6-C7-F8 125°; C2-C3-C11-C12 115° | 1.05
5: C1-C2-C3-S4 1°; C2-C3-S4-C5 71°; C3-S4-C5-C6 172°; C5-C6-C7-F8 0°; C2-C3-C11-C12 155° | 1.44

C=C[C@@H](S/C=C\C(F)(F)F)c1ccc(Cl)cc1

1: C1-C2-C3-S4 116°; C2-C3-S4-C5 -60°; C3-S4-C5-C6 -175°; C5-C6-C7-F8 -5°; C2-C3-C11-C12 118° | 0.00
2: C1-C2-C3-S4 -6°; C2-C3-S4-C5 -67°; C3-S4-C5-C6 176°; C5-C6-C7-F8 128°; C2-C3-C11-C12 131° | 0.68
3: C1-C2-C3-S4 -1°; C2-C3-S4-C5 73°; C3-S4-C5-C6 -158°; C5-C6-C7-F8 -48°; C2-C3-C11-C12 157° | 0.98